**Calculated isomers (isolated molecules, 298.15 K)**

C11H9NO5 (±0.7 kcal/mol)

{"isomer": "O=CCC(=O)C(=O)Cc1ccc([N+](=O)[O-])cc1", "relative_enthalpy_kcal_per_mol": 86.6}
{"isomer": "CC(=O)C(=O)CC(=O)c1ccc([N+](=O)[O-])cc1", "relative_enthalpy_kcal_per_mol": 79.2}
{"isomer": "CC(=O)OCC(=C=O)c1ccc([N+](=O)[O-])cc1", "relative_enthalpy_kcal_per_mol": 81.8}
{"isomer": "N#Cc1ccc(COC(=O)OCC(=O)O)cc1", "relative_enthalpy_kcal_per_mol": 0.0}
{"isomer": "CC#Cc1cc([C@H](O)C(=O)O)c(C(=O)O)cn1", "relative_enthalpy_kcal_per_mol": 22.9}
{"isomer": "C#CCOC(=O)OCc1ccc([N+](=O)[O-])cc1", "relative_enthalpy_kcal_per_mol": 111.6}

C5H11NO2S (±0.4 kcal/mol)

{"isomer": "CS[C@H](N)CCC(=O)O", "relative_enthalpy_kcal_per_mol": 0.0}
{"isomer": "COC(=O)[C@H](N)CSC", "relative_enthalpy_kcal_per_mol": 11.8}
{"isomer": "COCC/C(=N\\O)SC", "relative_enthalpy_kcal_per_mol": 62.5}
{"isomer": "CN(C)CC(=O)[S@](C)=O", "relative_enthalpy_kcal_per_mol": 49.8}

C15H13NOS (±0.8 kcal/mol)

{"isomer": "C[S@](=O)[C@@H](c1ccccc1)c1ccc(C#N)cc1", "relative_enthalpy_kcal_per_mol": 5.5}
{"isomer": "C=C/C=C(/C(=O)c1cccs1)c1ccc(N)cc1", "relative_enthalpy_kcal_per_mol": 8.1}
{"isomer": "N#Cc1ccc(CSCOc2ccccc2)cc1", "relative_enthalpy_kcal_per_mol": 0.0}
{"isomer": "C[S@](=O)Cc1cccc(-c2ccc(C#N)cc2)c1", "relative_enthalpy_kcal_per_mol": 0.2}

C10H16O2Si (±0.2 kcal/mol)

{"isomer": "CC#C[C@H]1COC(=O)[C@@H]1[Si](C)(C)C", "relative_enthalpy_kcal_per_mol": 0.0}
{"isomer": "CC#C[C@H]1COC(=O)[C@H]1[Si](C)(C)C", "relative_enthalpy_kcal_per_mol": 0.7}